**Electron affinities of radicals (computed, isolated molecules, 298.15 K, machine-learned potential, ±2 kJ/mol)**

radical: anion; electron affinity (kJ/mol)
- COc1ccc(N[C](Cl)C(=O)O)cc1: COc1ccc(N[C-](Cl)C(=O)O)cc1; 175
- [NH]c1ccc(C(O)C=CC(=O)C(F)(F)F)cc1: [NH-]c1ccc(C(O)C=CC(=O)C(F)(F)F)cc1; 220
- c1ccc([N]Cc2cnccn2)nc1: c1ccc([N-]Cc2cnccn2)nc1; 229